**Bond dissociation enthalpies (computed, gas phase, 298.15 K, from a machine-learned potential, ±0.5 kcal/mol)**

**CNc1cc(C=O)ccc1C(N)=O**

bond,radicals formed,bond dissociation enthalpy (kcal/mol)
C-N,methyl radical ([CH3]) + [NH]c1cc(C=O)ccc1C(N)=O,74.2
N-H,C[N]c1cc(C=O)ccc1C(N)=O + hydrogen atom ([H]),90.5
C-H,[CH2]Nc1cc(C=O)ccc1C(N)=O + hydrogen atom ([H]),91.1
C-H,CNc1cc([C]=O)ccc1C(N)=O + hydrogen atom ([H]),91.2
C-N,CNc1cc(C=O)ccc1[C]=O + amino radical ([NH2]),97.6
C-C,CNc1c[c]ccc1C(N)=O + formyl radical ([CH]=O),98.5
C-C,CNc1[c]ccc(C=O)c1 + N[C]=O,103.8
C-N,C[NH] + NC(=O)c1[c]cc(C=O)cc1,107.8
C-H,CNc1cc(C=O)c[c]c1C(N)=O + hydrogen atom ([H]),109.6
N-H,CNc1cc(C=O)ccc1C([NH])=O + hydrogen atom ([H]),109.7
C-H,CNc1[c]c(C=O)ccc1C(N)=O + hydrogen atom ([H]),113.7
C-H,CNc1cc(C=O)[c]cc1C(N)=O + hydrogen atom ([H]),114.8

**C=CCC(CC(C)=O)=NO**

bond,radicals formed,bond dissociation enthalpy (kcal/mol)
N-O,C=CCC(=[N])CC(C)=O + hydroxyl radical ([OH]),62.4
C-C,[CH2]C(CC=C)=NO + acetyl radical (C[C]=O),71.2
C-H,C=C[CH]C(CC(C)=O)=NO + hydrogen atom ([H]),79.5
C-C,allyl radical ([CH2]C=C) + CC(=O)C[C]=NO,83.3
C-H,C=CCC([CH]C(C)=O)=NO + hydrogen atom ([H]),85.1
C-C,C=CCC(C[C]=O)=NO + methyl radical ([CH3]),85.2
O-H,C=CCC(CC(C)=O)=N[O] + hydrogen atom ([H]),85.4
C-C,vinyl radical ([CH]=C) + [CH2]C(CC(C)=O)=NO,88.6
C-C,C=CC[C]=NO + [CH2]C(C)=O,91.7
C-H,[CH2]C(=O)CC(CC=C)=NO + hydrogen atom ([H]),96.0
C-H,C=[C]CC(CC(C)=O)=NO + hydrogen atom ([H]),108.7
C-H,[CH]=CCC(CC(C)=O)=NO + hydrogen atom ([H]),111.8

**CCc1cc(SC)on1**

bond,radicals formed,bond dissociation enthalpy (kcal/mol)
C-S,CCc1cc([S])on1 + methyl radical ([CH3]),65.7
C-C,methyl radical ([CH3]) + [CH2]c1cc(SC)on1,81.3
C-H,C[CH]c1cc(SC)on1 + hydrogen atom ([H]),90.1
C-S,CCc1c[c]on1 + C[S],92.0
C-H,[CH2]Sc1cc(CC)no1 + hydrogen atom ([H]),95.4
C-H,[CH2]Cc1cc(SC)on1 + hydrogen atom ([H]),101.8
C-C,ethyl radical ([CH2]C) + CSc1c[c]no1,108.3
C-H,CCc1[c]c(SC)on1 + hydrogen atom ([H]),121.3

**c1ccc(N2CCOC(C3CC3)C2)cc1**

bond,radicals formed,bond dissociation enthalpy (kcal/mol)
C-H,[CH]1C(C2CC2)OCCN1c1ccccc1 + hydrogen atom ([H]),91.4
C-H,[CH]1COC(C2CC2)CN1c1ccccc1 + hydrogen atom ([H]),91.6
C-H,c1ccc(N2CCO[C](C3CC3)C2)cc1 + hydrogen atom ([H]),94.8
C-N,phenyl radical ([c]1ccccc1) + C1COC(C2CC2)C[N]1,95.2
C-H,[CH]1CN(c2ccccc2)CC(C2CC2)O1 + hydrogen atom ([H]),97.1
C-C,[CH]1CN(c2ccccc2)CCO1 + [CH]1CC1,98.4
C-H,c1ccc(N2CCOC([C]3CC3)C2)cc1 + hydrogen atom ([H]),107.8
C-H,[CH]1CC1C1CN(c2ccccc2)CCO1 + hydrogen atom ([H]),109.1
C-H,[c]1ccccc1N1CCOC(C2CC2)C1 + hydrogen atom ([H]),111.3
C-H,[c]1cccc(N2CCOC(C3CC3)C2)c1 + hydrogen atom ([H]),112.1
C-H,[c]1ccc(N2CCOC(C3CC3)C2)cc1 + hydrogen atom ([H]),113.5

**ON=CC(F)(F)F**

bond,radicals formed,bond dissociation enthalpy (kcal/mol)
N-O,hydroxyl radical ([OH]) + [N]=CC(F)(F)F,63.9
O-H,[O]N=CC(F)(F)F + hydrogen atom ([H]),84.8
C-C,[CH]=NO + F[C](F)F,99.7
C-H,ON=[C]C(F)(F)F + hydrogen atom ([H]),108.1
C-F,ON=C[C](F)F + fluorine atom ([F]),114.2

**CO[SiH2]Cl**

bond,radicals formed,bond dissociation enthalpy (kcal/mol)
Si-H,CO[SiH]Cl + hydrogen atom ([H]),93.2
C-O,methyl radical ([CH3]) + [O][SiH2]Cl,95.6
C-H,[CH2]O[SiH2]Cl + hydrogen atom ([H]),97.8
Cl-Si,CO[SiH2] + chlorine atom ([Cl]),115.8
O-Si,methoxy radical (C[O]) + [SiH2]Cl,117.4

**COC(C)CCS**

bond,radicals formed,bond dissociation enthalpy (kcal/mol)
C-S,[CH2]CC(C)OC + sulfanyl radical ([SH]),75.4
C-O,methyl radical ([CH3]) + CC([O])CCS,83.5
C-C,C[CH]OC + [CH2]CS,85.1
C-C,[CH2]C(C)OC + [CH2]S,85.1
C-C,CO[CH]CCS + methyl radical ([CH3]),86.3
S-H,COC(C)CC[S] + hydrogen atom ([H]),86.7
C-O,methoxy radical (C[O]) + C[CH]CCS,86.9
C-H,COC(C)C[CH]S + hydrogen atom ([H]),94.9
C-H,[CH2]OC(C)CCS + hydrogen atom ([H]),95.4
C-H,CO[C](C)CCS + hydrogen atom ([H]),95.5
C-H,COC(C)[CH]CS + hydrogen atom ([H]),99.1
C-H,[CH2]C(CCS)OC + hydrogen atom ([H]),101.9

**CC(=O)N(C)Cc1ccc(Cl)cc1**

bond,radicals formed,bond dissociation enthalpy (kcal/mol)
C-N,C[N]C(C)=O + [CH2]c1ccc(Cl)cc1,77.7
C-H,CC(=O)N(C)[CH]c1ccc(Cl)cc1 + hydrogen atom ([H]),85.0
C-C,methyl radical ([CH3]) + CN([C]=O)Cc1ccc(Cl)cc1,86.4
C-N,CC(=O)[N]Cc1ccc(Cl)cc1 + methyl radical ([CH3]),89.9
C-N,acetyl radical (C[C]=O) + C[N]Cc1ccc(Cl)cc1,91.2
C-H,[CH2]N(Cc1ccc(Cl)cc1)C(C)=O + hydrogen atom ([H]),92.3
C-C,[CH2]N(C)C(C)=O + Clc1cc[c]cc1,95.6
C-Cl,CC(=O)N(C)Cc1cc[c]cc1 + chlorine atom ([Cl]),97.0
C-H,[CH2]C(=O)N(C)Cc1ccc(Cl)cc1 + hydrogen atom ([H]),99.0
C-H,CC(=O)N(C)Cc1[c]cc(Cl)cc1 + hydrogen atom ([H]),112.6
C-H,CC(=O)N(C)Cc1c[c]c(Cl)cc1 + hydrogen atom ([H]),114.2